# Proton affinities, computed (gas phase, 298.15 K, machine-learned potential, ±0.6 kcal/mol)

## CC(=O)NCNS(=O)(=O)c1cccc(F)c1

ion formed	atom	proton affinity (kcal/mol)
CC(=[OH+])NCNS(=O)(=O)c1cccc(F)c1	O	215.6

## CN(C)c1cc2cccc(Cl)c2[nH]1

ion formed	atom	proton affinity (kcal/mol)
C[NH+](C)c1cc2cccc(Cl)c2[nH]1	N	215.9

## CC(=O)C(O)C(O)Cc1ccccc1

ion formed	atom	proton affinity (kcal/mol)
CC(=[OH+])C(O)C(O)Cc1ccccc1	O	205.4
CC(=O)C([OH2+])C(O)Cc1ccccc1	O	200.3